Reaction energies, calculated (isolated molecules, 298.15 K, ±0.03 eV)

reaction: type | heat of reaction (eV) | Gibbs energy of reaction (eV)
- NCCC(O)(O)OC(F)(F)F + chlorine, ClCl -> NC(Cl)CC(O)(O)OC(F)(F)F + hydrogen chloride, Cl: chlorination of a saturated carbon | -1.379 | -1.352
- NCCC(O)(O)OC(F)(F)F + methane, C -> CC(O)(O)OC(F)(F)F + ethylamine, CCN: exchange of groups with methane | 0.379 | 0.253
- NCCC(O)(O)OC(F)(F)F -> NCC=C(O)OC(F)(F)F + water, O: loss of water | 0.997 | 0.481
- NCCC(O)(O)OC(F)(F)F + methane, C -> CCC(O)(O)OC(F)(F)F + methylamine, CN: exchange of groups with methane | 0.459 | 0.339